Tautomers, calculated (gas phase, 298.15 K, from a machine-learned potential, ±0.02 eV):

tautomer A: tautomer B | ΔH (A to B) (eV) | ΔG (A to B) (eV) | B at equilibrium (%)
C=Cc1nc2ccc(Br)cc2[nH]1: CC=C1N=c2ccc(Br)cc2=N1 | 0.950 | 0.948 | <1
C=Cc1nc2ccc(Br)cc2[nH]1: C=Cc1nc2cc(Br)ccc2[nH]1 | 0.006 | 0.011 | 40